## Conformers, calculated (isolated molecules, atoms numbered as in the SMILES, hydrogens last, ±0.1 kcal/mol)

### C=Cc1cc(Br)nc(S(N)(=O)=O)c1

| conformer | shape | relative energy (kcal/mol) |
| --- | --- | --- |
| 1 | C1-C2-C3-C4 172°; N7-C8-S9-N10 -44°; C8-S9-N10-H18 -69° | 0.00 |
| 2 | C1-C2-C3-C4 -5°; N7-C8-S9-N10 -42°; C8-S9-N10-H18 -69° | 0.28 |
| 3 | C1-C2-C3-C4 177°; N7-C8-S9-N10 -58°; C8-S9-N10-H18 104° | 1.26 |
| 4 | C1-C2-C3-C4 15°; N7-C8-S9-N10 56°; C8-S9-N10-H18 127° | 1.62 |

### CC(=O)N[C@H](O)C(=O)CCC#N

| conformer | shape | relative energy (kcal/mol) |
| --- | --- | --- |
| 1 | C1-C2-N4-C5 -177°; C2-N4-C5-O6 -59°; N4-C5-O6-H18 60°; N4-C5-C7-O8 -13°; C5-C7-C9-C10 167°; hydrogen bond O6-H···O3 2.07 Å | 0.00 |
| 2 | C1-C2-N4-C5 -163°; C2-N4-C5-O6 83°; N4-C5-O6-H18 -123°; N4-C5-C7-O8 132°; C5-C7-C9-C10 154°; hydrogen bond O6-H···O8 1.97 Å | 0.42 |
| 3 | C1-C2-N4-C5 -178°; C2-N4-C5-O6 -59°; N4-C5-O6-H18 60°; N4-C5-C7-O8 -16°; C5-C7-C9-C10 -180°; hydrogen bond O6-H···O3 2.08 Å | 0.62 |
| 4 | C1-C2-N4-C5 -178°; C2-N4-C5-O6 -58°; N4-C5-O6-H18 58°; N4-C5-C7-O8 -12°; C5-C7-C9-C10 44°; hydrogen bond O6-H···O3 2.03 Å | 1.05 |
| 5 | C1-C2-N4-C5 173°; C2-N4-C5-O6 65°; N4-C5-O6-H18 -56°; N4-C5-C7-O8 -40°; C5-C7-C9-C10 168°; hydrogen bond O6-H···O3 2.09 Å | 2.04 |

### O[C@H](CCl)c1ccncc1

| conformer | shape | relative energy (kcal/mol) |
| --- | --- | --- |
| 1 | H11-O1-C2-C3 -54°; O1-C2-C3-Cl4 61°; O1-C2-C5-C6 -161° | 0.00 |
| 2 | H11-O1-C2-C3 48°; O1-C2-C3-Cl4 -60°; O1-C2-C5-C6 -169° | 1.26 |
| 3 | H11-O1-C2-C3 175°; O1-C2-C3-Cl4 173°; O1-C2-C5-C6 39° | 1.78 |
| 4 | H11-O1-C2-C3 -172°; O1-C2-C3-Cl4 67°; O1-C2-C5-C6 -153° | 2.23 |
| 5 | H11-O1-C2-C3 179°; O1-C2-C3-Cl4 -65°; O1-C2-C5-C6 -153° | 2.73 |

### C[C@H](CC(N)=O)OC(=O)CN

| conformer | shape | relative energy (kcal/mol) |
| --- | --- | --- |
| 1 | C1-C2-C3-C4 96°; C2-C3-C4-N5 76°; C3-C4-N5-H18 -172°; C1-C2-O7-C8 -163°; C2-O7-C8-O9 -1°; hydrogen bond N5-H···O9 2.21 Å | 0.00 |
| 2 | C1-C2-C3-C4 -50°; C2-C3-C4-N5 -76°; C3-C4-N5-H18 175°; C1-C2-O7-C8 -158°; C2-O7-C8-O9 10° | 0.91 |
| 3 | C1-C2-C3-C4 -50°; C2-C3-C4-N5 -67°; C3-C4-N5-H18 16°; C1-C2-O7-C8 -81°; C2-O7-C8-O9 -1° | 1.04 |
| 4 | C1-C2-C3-C4 71°; C2-C3-C4-N5 -172°; C3-C4-N5-H18 -11°; C1-C2-O7-C8 -159°; C2-O7-C8-O9 -2° | 1.29 |
| 5 | C1-C2-C3-C4 -50°; C2-C3-C4-N5 -56°; C3-C4-N5-H18 18°; C1-C2-O7-C8 -152°; C2-O7-C8-O9 0° | 1.40 |

### C=C[C@H](O)O/C=C/c1cccs1

| conformer | shape | relative energy (kcal/mol) |
| --- | --- | --- |
| 1 | C1-C2-C3-O4 -15°; C2-C3-O4-H17 -54°; C2-C3-O5-C6 -164°; C3-O5-C6-C7 -9°; C6-C7-C8-C9 175° | 0.00 |
| 2 | C1-C2-C3-O4 -17°; C2-C3-O4-H17 -53°; C2-C3-O5-C6 -171°; C3-O5-C6-C7 174°; C6-C7-C8-C9 175° | 0.11 |
| 3 | C1-C2-C3-O4 -7°; C2-C3-O4-H17 175°; C2-C3-O5-C6 59°; C3-O5-C6-C7 -173°; C6-C7-C8-C9 -177° | 0.66 |
| 4 | C1-C2-C3-O4 -15°; C2-C3-O4-H17 -54°; C2-C3-O5-C6 -171°; C3-O5-C6-C7 -179°; C6-C7-C8-C9 -20° | 1.05 |
| 5 | C1-C2-C3-O4 -17°; C2-C3-O4-H17 -53°; C2-C3-O5-C6 -165°; C3-O5-C6-C7 -9°; C6-C7-C8-C9 7° | 1.19 |

### C=C[C@H](O)O/C=C\c1cccs1

| conformer | shape | relative energy (kcal/mol) |
| --- | --- | --- |
| 1 | C1-C2-C3-O4 -18°; C2-C3-O4-H17 -53°; C2-C3-O5-C6 -171°; C3-O5-C6-C7 179°; C6-C7-C8-C9 179° | 0.00 |
| 2 | C1-C2-C3-O4 -15°; C2-C3-O4-H17 -55°; C2-C3-O5-C6 -169°; C3-O5-C6-C7 -174°; C6-C7-C8-C9 -1° | 0.83 |
| 3 | C1-C2-C3-O4 130°; C2-C3-O4-H17 -55°; C2-C3-O5-C6 -169°; C3-O5-C6-C7 -178°; C6-C7-C8-C9 6° | 1.04 |
| 4 | C1-C2-C3-O4 -9°; C2-C3-O4-H17 174°; C2-C3-O5-C6 60°; C3-O5-C6-C7 -175°; C6-C7-C8-C9 -1° | 1.58 |
| 5 | C1-C2-C3-O4 -111°; C2-C3-O4-H17 -56°; C2-C3-O5-C6 -172°; C3-O5-C6-C7 -176°; C6-C7-C8-C9 -4° | 1.76 |